## Reaction thermochemistry, calculated (gas phase, 298.15 K, ±4 kJ/mol)

{"reaction": "FC(F)(F)c1cnc(-c2ccccc2)cn1 + ClCl (chlorine) -> FC(F)(F)c1cnc(-c2ccccc2)c(Cl)n1 + Cl (hydrogen chloride)", "type": "chlorination of the aromatic ring", "delta_h_kj_per_mol": -111.4}
{"reaction": "NC(=O)N1CCC(c2ccccc2)CC1 + ClCl (chlorine) -> NC(=O)N1CCC(c2ccccc2)C(Cl)C1 + Cl (hydrogen chloride)", "type": "chlorination of a saturated carbon", "delta_h_kj_per_mol": -128.1}
{"reaction": "C=CCC(C)(C)C(C)C + Br (hydrogen bromide) -> CC(C)C(C)(C)CCCBr", "type": "addition of hydrogen bromide to the C=C bond", "delta_h_kj_per_mol": -69.9}
{"reaction": "CC(C)(C)c1ccnc(Cc2ccccc2)c1 + O[N+](=O)[O-] (nitric acid) -> CC(C)(C)c1cc(Cc2ccccc2)ncc1[N+](=O)[O-] + O (water)", "type": "nitration of the aromatic ring with nitric acid", "delta_h_kj_per_mol": -95.0}
{"reaction": "CC(=O)NCC=Cc1cccc(NC(C)=O)c1 + Br (hydrogen bromide) -> CC(=O)NCCC(Br)c1cccc(NC(C)=O)c1", "type": "addition of hydrogen bromide to the C=C bond", "delta_h_kj_per_mol": -67.7}
{"reaction": "CS(=O)(=O)C1CCCN(C#N)SC1N=Cc1cccnn1 + [H][H] (hydrogen) -> CS(=O)(=O)C1CCCN(C#N)SC1NCc1cccnn1", "type": "hydrogenation of the C=N bond", "delta_h_kj_per_mol": -91.0}
{"reaction": "Cc1ccc(-n2ccc(=O)cc2)cc1 + ClCl (chlorine) -> Cc1ccc(-n2ccc(=O)c(Cl)c2)cc1 + Cl (hydrogen chloride)", "type": "chlorination of the aromatic ring", "delta_h_kj_per_mol": -113.9}
{"reaction": "CC(C=O)Cc1ccccc1 + CO (methanol) -> COC(O)C(C)Cc1ccccc1", "type": "addition of methanol to the carbonyl group", "delta_h_kj_per_mol": -51.6}
{"reaction": "N#CC1CCN(N)C(=O)C1 + O (water) -> NC(=O)C1CCN(N)C(=O)C1", "type": "addition of water to the C≡N bond", "delta_h_kj_per_mol": -77.8}
{"reaction": "CC(=O)CNS(=O)(=O)c1cccc(NC(C)=O)c1 + ClCl (chlorine) -> CC(=O)Nc1cccc(S(=O)(=O)NC(Cl)C(C)=O)c1 + Cl (hydrogen chloride)", "type": "chlorination of a saturated carbon", "delta_h_kj_per_mol": -106.7}
{"reaction": "CC(=O)OCc1cccc(CC(=O)O)c1 + C (methane) -> COC(C)=O (methyl acetate) + Cc1cccc(CC(=O)O)c1", "type": "exchange of groups with methane", "delta_h_kj_per_mol": 16.1}
{"reaction": "NCc1nc2ccc(CO)cc2[nH]1 + ClCl (chlorine) -> NCc1nc2c(Cl)cc(CO)cc2[nH]1 + Cl (hydrogen chloride)", "type": "chlorination of the aromatic ring", "delta_h_kj_per_mol": -118.8}